**Bond strengths of Cc1cnc[nH]1 (computed, isolated molecules, 298.15 K, some bonds left out, ±1.8 kJ/mol)**

| bond | radicals formed | bond dissociation enthalpy (kJ/mol) |
| --- | --- | --- |
| C-C | [CH3] + [c]1cnc[nH]1 | 467.3 |
| C-H | [CH2]c1cnc[nH]1 + [H] | 369.2 |
| C-H | Cc1[c]nc[nH]1 + [H] | 491.6 |
| C-H | Cc1cn[c][nH]1 + [H] | 486.7 |